Computed positions (Å) and forces (eV/Å, ±0.009), distorted molecules. Atoms in the order of the SMILES, hydrogens last

CC(C)c1cccc(/C=C\CO)c1

Energy above the relaxed shape: 0.43 eV

atom,x (Å),y (Å),z (Å),Fx (eV/Å),Fy (eV/Å),Fz (eV/Å)
C1,0.95,0.06,2.81,-0.27,-1.42,0.94
C2,1.30,-0.91,1.66,1.35,1.06,0.57
C3,0.39,-2.10,1.64,-0.54,-0.37,0.21
C4,1.31,-0.12,0.38,-0.47,-0.48,-1.59
C5,2.48,0.07,-0.36,1.07,-0.99,1.72
C6,2.46,0.76,-1.55,-0.34,1.10,-1.45
C7,1.24,1.27,-2.04,1.26,-0.19,-0.53
C8,0.05,1.01,-1.35,0.10,1.90,-2.93
C9,-1.18,1.58,-1.92,-1.45,-1.82,0.57
C10,-2.41,0.98,-1.87,1.75,-0.27,0.47
C11,-2.73,-0.36,-1.22,-0.34,1.39,-0.35
O12,-3.05,-0.22,0.17,-0.23,-0.18,0.09
C13,0.11,0.33,-0.21,-0.35,-1.33,4.18
H14,0.98,-0.47,3.79,0.01,0.20,-0.57
H15,-0.06,0.42,2.71,-0.20,0.20,-0.17
H16,1.63,0.88,2.88,0.41,0.56,-0.19
H17,2.34,-1.27,1.83,-0.67,0.28,-0.15
H18,0.63,-2.78,0.81,-0.04,0.03,0.27
H19,0.45,-2.61,2.61,0.14,-0.16,-0.29
H20,-0.65,-1.78,1.55,-0.15,0.02,-0.20
H21,3.42,-0.35,0.07,-0.85,0.56,-0.62
H22,3.37,0.97,-2.13,-0.49,-0.28,0.44
H23,1.24,1.80,-3.01,-0.12,-0.26,0.73
H24,-1.07,2.47,-2.49,0.04,0.70,-0.31
H25,-3.22,1.48,-2.33,-0.82,0.56,-0.52
H26,-3.51,-0.86,-1.79,-0.42,0.08,0.13
H27,-1.88,-0.99,-1.29,0.92,-0.55,0.29
H28,-3.75,0.43,0.27,0.26,-0.22,-0.22
H29,-0.81,0.23,0.40,0.45,-0.11,-0.51

C=CO[C@@H](C=C)/C=C\S(C)(=O)=O

Energy above the relaxed shape: 0.30 eV

atom,x (Å),y (Å),z (Å),Fx (eV/Å),Fy (eV/Å),Fz (eV/Å)
C1,-2.58,0.82,-1.52,0.42,-0.82,-1.82
C2,-1.86,0.04,-2.35,-1.95,0.69,-1.25
O3,-0.78,-0.71,-2.14,0.25,0.03,0.51
C4,-0.29,-0.67,-0.81,0.07,0.15,0.33
C5,0.73,-1.75,-0.67,0.43,-0.50,1.71
C6,1.17,-2.55,-1.64,0.09,0.29,0.66
C7,0.38,0.66,-0.57,0.30,0.12,-1.69
C8,0.62,1.35,0.53,-0.23,-0.33,0.69
S9,0.08,0.88,2.13,-0.15,-1.08,-0.33
C10,1.55,0.84,3.05,2.11,-1.30,-0.41
O11,-0.71,1.93,2.64,-0.81,1.10,0.38
O12,-0.47,-0.46,2.12,0.42,0.55,-0.27
H13,-2.32,0.93,-0.52,0.32,0.39,1.85
H14,-3.46,1.32,-1.89,0.14,-0.11,-0.02
H15,-2.21,-0.08,-3.39,0.41,0.08,0.63
H16,-1.11,-0.80,-0.08,0.20,-0.22,-0.32
H17,1.08,-1.86,0.41,-0.30,0.03,-1.61
H18,0.80,-2.46,-2.64,-0.19,0.08,-0.42
H19,1.91,-3.30,-1.43,0.08,-0.14,0.03
H20,0.77,1.10,-1.51,-0.30,-0.31,0.57
H21,1.11,2.30,0.49,0.18,0.29,0.10
H22,2.11,1.78,3.03,-0.46,-0.11,0.03
H23,2.22,0.02,2.65,-0.82,0.94,0.30
H24,1.29,0.54,4.05,-0.21,0.18,0.34

O=CC[C@@H](CC(F)F)c1ccc(C(F)(F)F)cc1

Energy above the relaxed shape: 1.91 eV

atom,x (Å),y (Å),z (Å),Fx (eV/Å),Fy (eV/Å),Fz (eV/Å)
O1,-3.29,-2.71,-0.66,6.36,-2.83,-2.41
C2,-2.06,-3.14,-1.03,-5.20,2.04,2.53
C3,-0.84,-2.24,-0.79,-2.20,-0.96,-0.88
C4,-1.16,-0.93,-0.13,-2.67,1.00,0.09
C5,-1.59,-1.12,1.35,-0.43,-1.27,-1.11
C6,-1.84,0.13,2.04,-1.76,3.82,0.24
F7,-2.94,0.76,1.40,0.59,-0.61,0.37
F8,-2.24,-0.03,3.33,0.21,-0.56,-0.27
C9,-0.04,0.01,-0.27,1.93,1.20,-0.30
C10,-0.09,1.25,-0.93,-2.36,0.19,-0.38
C11,0.98,2.11,-1.04,-1.87,0.61,-0.46
C12,2.19,1.71,-0.48,-0.17,6.26,-3.90
C13,3.29,2.74,-0.71,0.06,-0.83,2.85
F14,4.47,2.11,-0.73,0.29,0.31,-0.60
F15,3.34,3.56,0.38,0.02,-0.16,-0.49
F16,3.14,3.52,-1.74,0.15,-0.02,-0.77
C17,2.35,0.58,0.12,-1.31,-4.08,1.76
C18,1.22,-0.27,0.22,0.90,-1.66,1.32
H19,-1.85,-4.20,-1.42,-0.68,1.44,0.36
H20,-0.17,-2.81,-0.23,1.16,-0.84,0.91
H21,-0.40,-2.15,-1.77,0.47,0.45,-0.59
H22,-2.11,-0.49,-0.58,1.33,-0.47,0.05
H23,-0.76,-1.55,1.83,1.00,-1.03,0.92
H24,-2.49,-1.78,1.41,0.98,0.72,0.02
H25,-1.12,0.98,2.07,0.05,-1.38,-0.22
H26,-1.09,1.55,-1.32,0.94,-0.12,0.17
H27,0.70,3.10,-1.54,1.26,-1.38,0.79
H28,3.27,0.29,0.53,1.01,-0.45,0.44
H29,1.37,-1.22,0.78,-0.07,0.61,-0.44

CC(=O)N[C@@H]1COC(=O)[C@@H]1S

Energy above the relaxed shape: 7.34 eV

atom,x (Å),y (Å),z (Å),Fx (eV/Å),Fy (eV/Å),Fz (eV/Å)
C1,0.69,-2.55,1.66,-5.48,5.17,-1.60
C2,1.18,-1.39,0.89,-4.50,2.89,0.52
O3,2.08,-0.73,1.26,4.91,0.71,0.66
N4,0.26,-0.62,0.15,-6.05,-9.02,1.59
C5,0.56,0.47,-0.54,-0.75,0.89,0.24
C6,0.65,1.62,0.28,2.93,2.31,6.75
O7,-0.53,2.19,0.55,-6.45,0.49,-1.13
C8,-1.56,1.69,-0.54,17.92,-4.67,4.32
O9,-2.57,1.96,-0.69,-15.25,4.46,-1.70
C10,-0.57,0.83,-1.29,-4.27,3.22,-7.83
S11,-1.51,-0.42,-2.63,-1.81,3.18,3.43
H12,-0.23,-2.91,1.28,-1.15,-0.12,-0.30
H13,0.58,-2.35,2.66,0.06,0.75,2.32
H14,1.28,-3.23,1.48,6.52,-7.46,-1.16
H15,-0.76,-1.12,-0.18,3.92,1.41,1.18
H16,1.38,0.30,-1.04,4.57,-0.33,-3.15
H17,1.20,2.42,-0.01,2.42,1.84,-2.24
H18,1.12,1.54,1.38,-0.72,-1.02,-2.31
H19,-0.41,1.80,-2.11,0.57,-2.70,1.92
H20,-2.83,0.38,-2.07,2.64,-1.99,-1.51

CS(=O)(=O)[C@@H]1C[C@H]1c1ccc(Cl)cc1

Energy above the relaxed shape: 0.15 eV

atom,x (Å),y (Å),z (Å),Fx (eV/Å),Fy (eV/Å),Fz (eV/Å)
C1,2.17,3.41,0.22,0.03,0.01,0.00
S2,2.29,1.65,0.23,0.01,-0.04,0.06
O3,2.82,1.25,1.51,-0.02,0.02,-0.05
O4,2.95,1.24,-0.97,0.01,0.00,-0.01
C5,0.63,1.13,0.15,-0.03,0.02,0.00
C6,-0.19,1.07,1.41,0.00,0.01,0.00
C7,0.31,-0.20,0.79,0.00,-0.02,-0.01
C8,-0.61,-1.13,0.07,0.01,-0.03,-0.08
C9,-0.30,-1.56,-1.22,-0.01,0.00,0.00
C10,-1.13,-2.44,-1.90,0.00,-0.02,0.00
C11,-2.28,-2.90,-1.27,0.00,0.00,0.00
Cl12,-3.33,-3.99,-2.10,0.00,0.00,0.00
C13,-2.61,-2.49,0.02,0.03,-0.01,-0.06
C14,-1.76,-1.60,0.68,0.85,-1.12,-3.46
H15,1.59,3.74,1.08,0.00,0.00,0.02
H16,1.72,3.73,-0.72,-0.01,0.01,-0.01
H17,3.19,3.79,0.29,-0.02,-0.01,-0.01
H18,0.15,1.37,-0.79,0.01,0.00,0.01
H19,-1.24,1.30,1.31,0.00,0.00,0.00
H20,0.29,1.39,2.32,0.00,0.00,0.00
H21,1.14,-0.66,1.31,0.01,0.00,0.01
H22,0.60,-1.19,-1.70,0.01,0.00,-0.01
H23,-0.90,-2.77,-2.90,0.00,0.00,0.01
H24,-3.50,-2.86,0.49,0.01,0.01,0.00
H25,-1.99,-1.31,1.60,-0.89,1.16,3.60

COC([SiH3])(C[SiH3])OC

Energy above the relaxed shape: 0.28 eV

atom,x (Å),y (Å),z (Å),Fx (eV/Å),Fy (eV/Å),Fz (eV/Å)
C1,1.93,-1.10,1.23,0.61,-0.27,-2.04
O2,1.07,-1.31,0.10,-0.93,1.13,0.61
C3,0.05,-0.25,-0.05,0.57,-0.69,-1.08
Si4,-1.01,-0.96,-1.54,1.44,-1.41,1.05
C5,-0.76,0.00,1.20,0.76,-0.64,0.67
Si6,-2.14,1.23,1.04,-0.42,-0.56,0.34
O7,0.66,0.99,-0.35,0.17,-0.23,-0.06
C8,1.44,0.99,-1.55,-1.32,2.04,0.80
H9,1.43,-1.31,2.15,-0.25,-0.25,0.77
H10,2.31,-0.08,1.20,0.05,-0.06,0.25
H11,2.76,-1.81,1.02,-0.35,0.39,0.57
H12,-0.08,-1.68,-2.46,-0.31,0.30,0.16
H13,-1.93,-1.94,-0.95,-0.17,0.00,-0.04
H14,-1.70,0.07,-2.20,-0.72,1.06,-0.70
H15,-0.08,0.36,1.99,-0.34,-0.07,-0.34
H16,-1.15,-0.97,1.57,-0.03,0.36,-0.14
H17,-2.79,1.29,2.35,-0.12,0.09,0.15
H18,-3.14,0.74,0.07,-0.06,0.04,-0.16
H19,-1.66,2.53,0.67,0.22,0.68,-0.24
H20,0.79,0.91,-2.41,0.03,-0.14,-0.26
H21,2.17,0.25,-1.51,1.26,-1.53,-0.11
H22,1.92,1.97,-1.54,-0.10,-0.25,-0.19

CC(=O)NCOC(=S)CP(C)C

Energy above the relaxed shape: 7.15 eV

atom,x (Å),y (Å),z (Å),Fx (eV/Å),Fy (eV/Å),Fz (eV/Å)
C1,2.44,2.01,-0.66,-0.34,2.13,7.87
C2,1.21,1.52,-1.34,5.75,-0.51,-1.66
O3,1.78,0.83,-2.21,-3.99,-1.16,-1.54
N4,-0.04,1.90,-1.02,2.03,-2.23,-6.05
C5,-1.16,1.29,-1.58,5.50,-3.55,-4.70
O6,-1.34,-0.02,-1.12,-1.53,-1.14,2.26
C7,-1.89,-0.12,0.19,1.88,1.86,-3.14
S8,-2.24,1.15,1.04,-0.87,3.08,1.69
C9,-2.04,-1.36,0.77,-1.06,-6.14,-5.68
P10,-0.74,-2.50,1.35,2.82,1.70,-0.72
C11,0.00,-1.17,2.46,5.57,-2.35,-3.96
C12,0.78,-2.34,-0.16,-10.18,3.59,-2.30
H13,3.26,2.49,-1.07,1.13,0.12,-2.82
H14,2.23,3.04,0.00,0.03,-2.63,-0.20
H15,3.05,1.14,0.03,-2.31,2.41,-1.63
H16,-0.07,2.17,-0.17,-0.67,2.73,7.14
H17,-1.87,1.94,-1.49,-5.01,3.00,0.61
H18,-0.83,1.17,-2.73,-1.21,0.07,2.52
H19,-2.98,-1.54,1.19,-1.02,0.21,1.50
H20,-2.38,-2.04,-0.37,0.91,1.33,2.68
H21,-0.64,-1.14,3.16,-4.69,0.80,5.39
H22,0.30,-0.17,2.13,-0.27,-0.43,-0.44
H23,0.89,-1.69,2.90,-0.56,0.75,-0.31
H24,1.57,-2.74,0.20,5.54,-2.78,2.17
H25,0.70,-1.23,-0.30,0.88,-1.28,0.03
H26,0.20,-2.81,-1.04,1.68,0.45,1.29